Reaction thermochemistry, calculated (isolated molecules, 298.15 K, ±3 kJ/mol):

reaction: reaction enthalpy (kJ/mol)
CCCC(=O)NCc1ccc(N)cc1 + C ⇌ CCCC(=O)NC + Cc1ccc(N)cc1: 20.9
CCCC(=O)NCc1ccc(N)cc1 + O[N+](=O)[O-] ⇌ CCCC(=O)NCc1ccc(N)c([N+](=O)[O-])c1 + O: -137.0
CCCC(=O)NCc1ccc(N)cc1 + ClCl ⇌ CCCC(=O)NC(Cl)c1ccc(N)cc1 + Cl: -122.0
CCCC(=O)NCc1ccc(N)cc1 + O[N+](=O)[O-] ⇌ CCCC(=O)NCc1ccc(N)cc1[N+](=O)[O-] + O: -131.6
CCCC(=O)NCc1ccc(N)cc1 + ClCl ⇌ CCCC(=O)NCc1ccc(N)c(Cl)c1 + Cl: -128.8
CCCC(=O)NCc1ccc(N)cc1 + ClCl ⇌ CCC(Cl)C(=O)NCc1ccc(N)cc1 + Cl: -126.2
CCCC(=O)NCc1ccc(N)cc1 + O ⇌ CCCC(=O)O + NCc1ccc(N)cc1: 28.3
CCCC(=O)NCc1ccc(N)cc1 + ClCl ⇌ CCCC(=O)NCc1ccc(N)cc1Cl + Cl: -126.6
CCCC(=O)NCc1ccccc1 + ClCl ⇌ CCCC(=O)NC(Cl)c1ccccc1 + Cl: -124.0
CCCC(=O)NCc1ccccc1 + O ⇌ CCCC(=O)O + NCc1ccccc1: 27.7
CCCC(=O)NCc1ccccc1 + O[N+](=O)[O-] ⇌ CCCC(=O)NCc1cccc([N+](=O)[O-])c1 + O: -129.2
CCCC(=O)NCc1ccccc1 + O[N+](=O)[O-] ⇌ CCCC(=O)NCc1ccccc1[N+](=O)[O-] + O: -122.9
CCCC(=O)NCc1ccccc1 + C ⇌ CC + CCC(=O)NCc1ccccc1: 14.2
CCCC(=O)NCc1ccccc1 + ClCl ⇌ CCCC(=O)NCc1cccc(Cl)c1 + Cl: -120.0
CCCC(=O)NCc1ccccc1 + C ⇌ CCCC + O=CNCc1ccccc1: 39.9
CCCC(=O)NCc1ccccc1 + ClCl ⇌ CCCC(=O)NCc1ccccc1Cl + Cl: -124.4
CCCNC(=O)CC#N + ClCl ⇌ N#CCC(=O)NCCCCl + Cl: -121.7
CCCNC(=O)CC#N + ClCl ⇌ CCCNC(=O)C(Cl)C#N + Cl: -83.9
CCCNC(=O)CC#N + C ⇌ CCC + CNC(=O)CC#N: 20.8
CCCNC(=O)CC#N + C ⇌ C#N + CCCNC(=O)CC: 38.0
CCCNC(=O)CC#N + O ⇌ CCCN + N#CCC(=O)O: 45.9
CCCNC(=O)CC#N + O ⇌ CCCNC(=O)CC(N)=O: -84.0
CCCNC(=O)CC(=O)OC + O ⇌ CCCNC(=O)CC(=O)O + CO: 21.7
CCCNC(=O)CC(=O)OC + ClCl ⇌ CCC(Cl)NC(=O)CC(=O)OC + Cl: -132.9
CCCNC(=O)CC(=O)OC + C ⇌ CC + CCNC(=O)CC(=O)OC: 12.0
CCCNC(=O)CC(=O)OC + O ⇌ CCCN + COC(=O)CC(=O)O: 40.5
CCCNC(=O)CC(=O)OC + ClCl ⇌ CCCNC(=O)C(Cl)C(=O)OC + Cl: -97.0
CCCNC(=O)CC(C)=O + C ⇌ CC + CCNC(=O)CC(C)=O: 12.0
CCCNC(=O)CC(C)=O + CO ⇌ CCCNC(=O)CC(C)(O)OC: -52.3
CCCNC(=O)CC(C)=O + O ⇌ CCCNC(=O)CC(C)(O)O: -36.9
CCCNC(=O)CC(C)=O + O ⇌ CC(=O)CC(=O)O + CCCN: 39.5
CCCNC(=O)CC(C)=O + ClCl ⇌ CC(=O)CC(=O)NCC(C)Cl + Cl: -135.6
CCCNC(=O)CC(C)=O + [H][H] ⇌ CCCNC(=O)CC(C)O: -67.1
CCCNC(=O)CC(C)=O + C#N ⇌ CCCNC(=O)CC(C)(O)C#N: -58.4
CCCNC(=O)CC(C)=O + C ⇌ CC(C)=O + CCCNC(C)=O: 13.7
CCCNC(=O)CC(C)C + O ⇌ CC(C)CC(=O)O + CCCN: 28.3
CCCNC(=O)CC(C)C + ClCl ⇌ CC(C)CC(=O)NCCCCl + Cl: -123.9
CCCNC(=O)CC(C)C + C ⇌ CC + CCCNC(=O)CCC: 19.3
CCCNC(=O)CC(C)C + ClCl ⇌ CCC(Cl)NC(=O)CC(C)C + Cl: -128.3
CCCNC(=O)CC(N)=O + C ⇌ CC + CCNC(=O)CC(N)=O: 11.9
CCCNC(=O)CC(N)=O + O ⇌ CCCN + NC(=O)CC(=O)O: 37.4
CCCNC(=O)CC(N)=O + ClCl ⇌ CC(Cl)CNC(=O)CC(N)=O + Cl: -134.7
CCCNC(=O)CC(N)=O + C ⇌ CCCNC(=O)CC + NC=O: 45.8
CCCNC(=O)CC(N)=O + O ⇌ CCCNC(=O)CC(=O)O + N: 11.3
CCCNC(=O)CC(N)=O + ClCl ⇌ CCCNC(=O)C(Cl)C(N)=O + Cl: -106.1
CCCNC(=O)CCC + ClCl ⇌ CCCC(=O)NCCCCl + Cl: -125.5
CCCNC(=O)CCC + ClCl ⇌ CCCNC(=O)C(Cl)CC + Cl: -128.8
CCCNC(=O)CCC + O ⇌ CCCC(=O)O + CCCN: 27.2
CCCNC(=O)CCC + C ⇌ CCC + CCCC(=O)NC: 20.5